**Electron affinities of radicals (calculated, isolated molecules, 298.15 K, ±2 kJ/mol)**

radical: anion | electron affinity (kJ/mol)
- COC(=O)[CH]NCN(C)C: COC(=O)[CH-]NCN(C)C | 103.5
- COC(=O)C[N]CN(C)C: COC(=O)C[N-]CN(C)C | 132.8
- [CH2]C(=O)OC1CCN(c2ccccc2)CC1: [CH2-]C(=O)OC1CCN(c2ccccc2)CC1 | 184.3
- [CH2]C(=O)Oc1ccc(C2CO2)cc1: [CH2-]C(=O)Oc1ccc(C2CO2)cc1 | 219.1
- [CH2]S(=O)(=O)OCC1CO1: [CH2-]S(=O)(=O)OCC1CO1 | 250.4
- CC(=O)O[SiH2]OC[S]: CC(=O)O[SiH2]OC[S-] | 262.8
- N#Cc1ccc([C]2C=CC=CC2=O)cc1: N#Cc1ccc(-[c-]2ccccc2=O)cc1 | 280.6
- Fc1cnnc([N]C(C2CCC(OC(F)(F)F)S2)C(F)(F)F)c1: Fc1cnnc([N-]C(C2CCC(OC(F)(F)F)S2)C(F)(F)F)c1 | 319.7